Relaxed molecules: computed positions (Å); atoms in the order of the SMILES, hydrogens last

## CCC/C(=N\COC)OC

25
CCC/C(=N\COC)OC
C 1.252 -2.786 -0.875
C 0.318 -1.588 -0.807
C 0.045 -1.174 0.641
C -0.869 0.012 0.713
N -0.596 1.234 0.935
C 0.789 1.573 1.202
O 1.661 1.324 0.124
C 1.417 2.184 -0.971
O -2.139 -0.360 0.463
C -3.104 0.689 0.465
H 2.209 -2.556 -0.409
H 1.443 -3.078 -1.906
H 0.824 -3.645 -0.358
H 0.762 -0.741 -1.331
H -0.629 -1.818 -1.296
H 0.988 -0.944 1.132
H -0.431 -2.001 1.170
H 0.819 2.635 1.457
H 1.185 1.000 2.042
H 2.173 1.965 -1.720
H 0.425 2.021 -1.395
H 1.502 3.232 -0.667
H -4.054 0.208 0.258
H -2.869 1.426 -0.300
H -3.124 1.189 1.431

Double bond: C4=N5

Angles: C1–C2–C3 111°, C2–C3–C4 112°, C3–C4–N5 130°, C3–C4–O9 110°, N5–C4–O9 120°, C4–N5–C6 117°, N5–C6–O7 114°, C6–O7–C8 112°, C4–O9–C10 116°

C4=N5 E: O9 and C6 on opposite sides

## CC[C@H](C=O)/C=C\OC(F)(F)F

21
CC[C@H](C=O)/C=C\OC(F)(F)F
C -1.476 0.082 -1.415
C -1.159 1.350 -0.636
C -0.284 1.082 0.605
C -0.257 2.349 1.428
O 0.721 3.024 1.628
C 1.095 0.636 0.244
C 1.504 -0.625 0.236
O 0.634 -1.638 0.630
C 0.995 -2.884 0.273
F 1.095 -3.017 -1.051
F 0.074 -3.717 0.713
F 2.172 -3.239 0.789
H -2.013 -0.631 -0.792
H -2.094 0.309 -2.282
H -0.564 -0.399 -1.767
H -0.644 2.069 -1.276
H -2.088 1.824 -0.310
H -0.787 0.318 1.205
H -1.242 2.654 1.827
H 1.818 1.393 -0.024
H 2.502 -0.942 -0.024

Double bonds: C4=O5, C6=C7

Angles: C1–C2–C3 113°, C2–C3–C4 108°, C2–C3–C6 112°, C4–C3–C6 111°, C3–C4–O5 125°, C3–C6–C7 125°, C6–C7–O8 120°, C7–O8–C9 116°, O8–C9–F10 112°, O8–C9–F11 108°, O8–C9–F12 112°, F10–C9–F11 109°, F10–C9–F12 107°, F11–C9–F12 109°

C3 [C@H]: H18, C4, C6 anticlockwise seen from C2
C6=C7 Z: C3 and O8 on the same side